# Calculated enthalpies of isomers (isolated molecules, 298.15 K)

## C3H5BrN2O2 (±0.8 kJ/mol)

isomer: relative enthalpy (kJ/mol)
O=[N+]([O-])C/C=N/CBr: 0
O=[N+]([O-])C/C=N\CBr: 10

## C8H9NO2 (±0.9 kJ/mol)

C=C(C#N)CO/C=C\[C@@H]1CO1: 0
C=C(C#N)CO/C=C/[C@@H]1CO1: 1

## C10H11NO3 (±1 kJ/mol)

C=C(C)/C=N/OC(=O)Cc1ccco1: 0
C=C(C)/C=N\OC(=O)Cc1ccco1: 14

## C11H14S (±2 kJ/mol)

CCc1cccc2c1CCCS2: 0
Cc1cccc2c1CCCCS2: 3
S[C@@H]1CCC[C@H]1c1ccccc1: 15
CCCC(=S)Cc1ccccc1: 62
C=CCSCc1ccc(C)cc1: 76
C=Cc1cccc(CCSC)c1: 76
CS/C=C\CCc1ccccc1: 82
Sc1cccc(CCC2CC2)c1: 105
CC[C@@H]1C[C@@H]1/C=C/c1cccs1: 161
CC(C)(C)[C@@H]1C=C1c1cccs1: 241
C=C[C@@H](S/C=C\C#CC)C(=C)C: 339
C#C/C=C\S[C@@H](C=C)C1CCC1: 380

## C6H7NO (±0.8 kJ/mol)

C#CC/N=C/C=C\O: 0
C#CC/N=C/C=C/O: 32
C#CC/N=C\C=C\O: 41
C#CC/N=C\C=C/O: 48

## C8H16OS (±0.8 kJ/mol)

CS[C@@H]1CCC[C@H](CO)C1: 0
CS[C@@H]1CCC[C@@H](CO)C1: 3